# Conformers of O=C(O)CCC(=O)C(=O)Cc1ccc(Cl)cc1 (calculated, isolated molecules, atoms numbered as in the SMILES, hydrogens last, machine-learned potential, ±0.004 eV)

conformer: shape, energy above the lowest (eV)
1: O1-C2-O3-H18 0°; O1-C2-C4-C5 1°; C2-C4-C5-C6 64°; C4-C5-C6-O7 28°; C5-C6-C8-O9 -19°, 0.000
2: O1-C2-O3-H18 0°; O1-C2-C4-C5 12°; C2-C4-C5-C6 67°; C4-C5-C6-O7 9°; C5-C6-C8-O9 6°, 0.006
3: O1-C2-O3-H18 -2°; O1-C2-C4-C5 0°; C2-C4-C5-C6 64°; C4-C5-C6-O7 -133°; C5-C6-C8-O9 30°, 0.025
4: O1-C2-O3-H18 1°; O1-C2-C4-C5 12°; C2-C4-C5-C6 -60°; C4-C5-C6-O7 -53°; C5-C6-C8-O9 24°, 0.035
5: O1-C2-O3-H18 1°; O1-C2-C4-C5 9°; C2-C4-C5-C6 -59°; C4-C5-C6-O7 -51°; C5-C6-C8-O9 27°, 0.036